Conformers (computed, isolated molecules, atoms numbered as in the SMILES, hydrogens last, from a machine-learned potential, ±0.1 kcal/mol)

CC(C)c1cnccn1:

{"conformer": "1", "shape": "C1-C2-C4-C5 118°", "energy_above_the_lowest_kcal_per_mol": 0.00}
{"conformer": "2", "shape": "C1-C2-C4-C5 62°", "energy_above_the_lowest_kcal_per_mol": 1.02}

COC(=O)[C@@H]1C(=O)N[C@@H]1c1ccc(C#N)cc1:

{"conformer": "1", "shape": "C1-O2-C3-O4 -3°; O2-C3-C5-C6 20°; N8-C9-C10-C11 -15°", "energy_above_the_lowest_kcal_per_mol": 0.00}
{"conformer": "2", "shape": "C1-O2-C3-O4 2°; O2-C3-C5-C6 -166°; N8-C9-C10-C11 160°", "energy_above_the_lowest_kcal_per_mol": 0.11}

CCO[C@@H]1CCc2onnc21:

{"conformer": "1", "shape": "C1-C2-O3-C4 179°; C2-O3-C4-C5 -178°", "energy_above_the_lowest_kcal_per_mol": 0.00}
{"conformer": "2", "shape": "C1-C2-O3-C4 70°; C2-O3-C4-C5 175°", "energy_above_the_lowest_kcal_per_mol": 1.25}
{"conformer": "3", "shape": "C1-C2-O3-C4 -71°; C2-O3-C4-C5 -152°", "energy_above_the_lowest_kcal_per_mol": 2.08}

N#Cc1ccc(CO[SiH3])cc1:

{"conformer": "1", "shape": "C5-C6-C7-O8 179°; C6-C7-O8-Si9 173°", "energy_above_the_lowest_kcal_per_mol": 0.00}
{"conformer": "2", "shape": "C5-C6-C7-O8 144°; C6-C7-O8-Si9 -77°", "energy_above_the_lowest_kcal_per_mol": 0.34}

C#CCc1ccc(C(F)F)o1:

{"conformer": "1", "shape": "C2-C3-C4-C5 -1°; C6-C7-C8-F9 9°", "energy_above_the_lowest_kcal_per_mol": 0.00}
{"conformer": "2", "shape": "C2-C3-C4-C5 116°; C6-C7-C8-F9 107°", "energy_above_the_lowest_kcal_per_mol": 0.80}

NC/C=C/C=N/Cc1ccccc1:

{"conformer": "1", "shape": "H14-N1-C2-C3 -175°; N1-C2-C3-C4 -125°; C3-C4-C5-N6 179°; C5-N6-C7-C8 121°; N6-C7-C8-C9 49°", "energy_above_the_lowest_kcal_per_mol": 0.00}
{"conformer": "2", "shape": "H14-N1-C2-C3 -67°; N1-C2-C3-C4 126°; C3-C4-C5-N6 -180°; C5-N6-C7-C8 118°; N6-C7-C8-C9 64°", "energy_above_the_lowest_kcal_per_mol": 0.05}
{"conformer": "3", "shape": "H14-N1-C2-C3 64°; N1-C2-C3-C4 117°; C3-C4-C5-N6 -180°; C5-N6-C7-C8 123°; N6-C7-C8-C9 50°", "energy_above_the_lowest_kcal_per_mol": 0.17}
{"conformer": "4", "shape": "H14-N1-C2-C3 66°; N1-C2-C3-C4 4°; C3-C4-C5-N6 179°; C5-N6-C7-C8 121°; N6-C7-C8-C9 47°", "energy_above_the_lowest_kcal_per_mol": 0.25}
{"conformer": "5", "shape": "H14-N1-C2-C3 -67°; N1-C2-C3-C4 -4°; C3-C4-C5-N6 -180°; C5-N6-C7-C8 121°; N6-C7-C8-C9 42°", "energy_above_the_lowest_kcal_per_mol": 0.30}